# Conformers, calculated (isolated molecules, atoms numbered as in the SMILES, hydrogens last, ±0.1 kcal/mol)

## C=C(C)CO/C=C/Cl

conformer: shape | ΔE (kcal/mol)
- 1: C1-C2-C4-O5 -123°; C2-C4-O5-C6 -178°; C4-O5-C6-C7 0° | 0.00
- 2: C1-C2-C4-O5 -141°; C2-C4-O5-C6 73°; C4-O5-C6-C7 -2° | 0.14
- 3: C1-C2-C4-O5 0°; C2-C4-O5-C6 180°; C4-O5-C6-C7 0° | 0.24
- 4: C1-C2-C4-O5 -5°; C2-C4-O5-C6 -81°; C4-O5-C6-C7 7° | 0.74

## CC(=O)CC[C@H](C)N(C)C

- 1: C1-C2-C4-C5 -135°; C2-C4-C5-C6 78°; C4-C5-C6-C7 67°; C5-C6-N8-C9 167° | 0.00
- 2: C1-C2-C4-C5 180°; C2-C4-C5-C6 177°; C4-C5-C6-C7 -178°; C5-C6-N8-C9 -163° | 0.34
- 3: C1-C2-C4-C5 -73°; C2-C4-C5-C6 -51°; C4-C5-C6-C7 -162°; C5-C6-N8-C9 83° | 0.35
- 4: C1-C2-C4-C5 168°; C2-C4-C5-C6 -71°; C4-C5-C6-C7 -75°; C5-C6-N8-C9 -72° | 1.40
- 5: C1-C2-C4-C5 -95°; C2-C4-C5-C6 177°; C4-C5-C6-C7 179°; C5-C6-N8-C9 -165° | 1.43

## C1CN[C@H]2CCOC[C@H]2C1

- 1: C5 on C4 equatorial; C8 on C9 axial; N3 on C4 axial; C10 on C9 equatorial | 0.00
- 2: differs in other angles | 4.28
- 3: differs in other angles | 7.46

## CC(=O)c1ccc(S)cn1

- 1: C1-C2-C4-C5 -177°; C6-C7-S8-H16 180° | 0.00
- 2: C1-C2-C4-C5 -179°; C6-C7-S8-H16 0° | 0.29
- 3: C1-C2-C4-C5 0°; C6-C7-S8-H16 -180° | 5.63
- 4: C1-C2-C4-C5 -4°; C6-C7-S8-H16 1° | 6.12